**Calculated conformers (isolated molecules, atoms numbered as in the SMILES, hydrogens last, ±0.4 kJ/mol)**

**O=[N+]([O-])[C@H]1CCC[C@H](CSc2cncnn2)C1**

conformer: shape | ΔE (kJ/mol)
1: O1-N2-C4-C5 169°; C7-C8-C9-S10 175°; C8-C9-S10-C11 97°; C9-S10-C11-C12 -165°; N2 on C4 equatorial; C9 on C8 axial | 0.00
2: O1-N2-C4-C5 -135°; C7-C8-C9-S10 171°; C8-C9-S10-C11 177°; C9-S10-C11-C12 179°; N2 on C4 axial; C9 on C8 equatorial | 4.94
3: O1-N2-C4-C5 -60°; C7-C8-C9-S10 174°; C8-C9-S10-C11 97°; C9-S10-C11-C12 -179°; N2 on C4 axial; C9 on C8 equatorial | 5.35
4: O1-N2-C4-C5 -61°; C7-C8-C9-S10 67°; C8-C9-S10-C11 -176°; C9-S10-C11-C12 -180°; N2 on C4 equatorial; C9 on C8 axial | 9.33
5: O1-N2-C4-C5 116°; C7-C8-C9-S10 -64°; C8-C9-S10-C11 -92°; C9-S10-C11-C12 179°; N2 on C4 equatorial; C9 on C8 axial | 14.88

**O=[N+]([O-])[C@H]1CCC[C@@H](CSc2cncnn2)C1**

1: O1-N2-C4-C5 -62°; C7-C8-C9-S10 -67°; C8-C9-S10-C11 -78°; C9-S10-C11-C12 180°; N2 on C4 equatorial; C9 on C8 equatorial | 0.00
2: O1-N2-C4-C5 -64°; C7-C8-C9-S10 63°; C8-C9-S10-C11 94°; C9-S10-C11-C12 -176°; N2 on C4 equatorial; C9 on C8 equatorial | 3.51
3: O1-N2-C4-C5 -63°; C7-C8-C9-S10 -65°; C8-C9-S10-C11 96°; C9-S10-C11-C12 -178°; N2 on C4 equatorial; C9 on C8 equatorial | 3.62
4: O1-N2-C4-C5 -64°; C7-C8-C9-S10 -172°; C8-C9-S10-C11 180°; C9-S10-C11-C12 -179°; N2 on C4 equatorial; C9 on C8 equatorial | 6.24
5: O1-N2-C4-C5 117°; C7-C8-C9-S10 -66°; C8-C9-S10-C11 -180°; C9-S10-C11-C12 178°; N2 on C4 equatorial; C9 on C8 equatorial | 6.69

**O=[N+]([O-])[C@H]1CCC[C@H]2NCCCC[C@H]2CC1**

1: O1-N2-C4-C5 -71° | 0.00
2: O1-N2-C4-C5 123° | 4.24
3: O1-N2-C4-C5 -54° | 7.98
4: O1-N2-C4-C5 -134° | 12.20
5: O1-N2-C4-C5 111° | 12.56

**O=[N+]([O-])[C@H]1CCC[C@@H]2NCCCC[C@H]2CC1**

1: O1-N2-C4-C5 132° | 0.00
2: O1-N2-C4-C5 -60° | 0.15
3: O1-N2-C4-C5 -119° | 5.20
4: O1-N2-C4-C5 -71° | 6.92
5: O1-N2-C4-C5 -68° | 9.55